**Computed geometry and vibrations of CN[C@@]1([C@@H](O)c2ccc3c(c2Cl)OC[C@@H](C#N)C3)CCC[C@H]1CO, C18H23ClN2O3 (gas phase, Å, at the energy minimum)**

47
CN[C@@]1([C@@H](O)c2ccc3c(c2Cl)OC[C@@H](C#N)C3)CCC[C@H]1CO
C -0.3562 0.9903 -3.2512
H -0.1467 3.1191 -3.3106
H 1.9513 1.9464 -1.9724
C -0.4338 0.8546 -1.7017
C 0.8281 -1.7965 1.9536
Cl 1.0992 -2.5478 -0.5998
O 1.6822 2.1910 -3.7189
C 0.6865 -1.3586 4.4312
H -0.8644 -1.2274 -1.8430
C 1.1542 -2.8112 4.5382
H -0.0190 2.3129 -4.8876
C 0.7497 -0.8850 3.0028
H 0.7445 1.1919 3.5095
H 0.8913 1.9749 1.1751
C 0.9153 -1.3428 0.6290
C 0.2515 2.2453 -3.8314
C 0.7708 0.4755 2.6983
O 0.8739 -3.1455 2.1415
O 1.7582 1.7118 -1.0509
C 0.9600 0.5392 -1.0884
H 1.4337 -0.2177 -1.7181
H -0.3399 -1.3080 4.8004
H 0.8533 -3.2356 5.4966
H -0.2236 2.6861 -0.8925
C 0.8981 0.0154 0.3262
C 0.8455 0.9187 1.3919
H -2.8374 -0.9887 -3.0941
H 0.2115 0.1340 -3.6306
H 0.7639 -4.6552 3.4498
C -1.4103 -0.3188 -1.5921
C -2.4916 -0.0566 -2.6502
C -1.8219 0.8648 -3.6879
H -1.8986 0.4836 -4.7056
N -0.9992 2.0931 -1.1587
H -2.1314 3.0276 0.2974
C 2.6142 -2.9126 4.4468
H 1.2922 -0.7116 5.0641
N 3.7664 -2.9847 4.3864
C -1.9578 2.0149 -0.0636
H -2.9128 1.6333 -0.4222
C 0.4860 -3.6058 3.4208
H -3.3616 0.4301 -2.2123
H -1.6417 1.4027 0.7863
H -1.8051 -0.4530 -0.5869
H 2.0533 2.9674 -4.1410
H -0.5981 -3.5137 3.5344
H -2.2837 1.8524 -3.6688

Vibrational wavenumbers, cm⁻¹: 28, 29, 45, 54, 68, 79, 105, 145, 153, 161, 177, 184, 194, 200, 221, 225, 237, 256, 296, 298, 312, 318, 326, 334, 358, 394, 409, 417, 427, 443, 463, 485, 529, 543, 596, 603, 614, 633, 657, 671, 705, 742, 751, 769, 778, 793, 814, 821, 839, 877, 908, 917, 934, 959, 961, 974, 978, 1004, 1013, 1038, 1051, 1059, 1062, 1073, 1101, 1109, 1116, 1132, 1141, 1150, 1167, 1170, 1194, 1226, 1233, 1237, 1241, 1252, 1254, 1268, 1271, 1271, 1282, 1295, 1303, 1314, 1330, 1338, 1347, 1355, 1361, 1371, 1379, 1388, 1415, 1448, 1459, 1461, 1481, 1488, 1488, 1497, 1500, 1507, 1512, 1521, 1525, 1527, 1538, 1610, 1658, 2295, 3007, 3021, 3026, 3028, 3042, 3047, 3051, 3066, 3075, 3076, 3077, 3080, 3091, 3101, 3110, 3112, 3127, 3137, 3174, 3219, 3525, 3624, 3853
Zero-point energy: 1033.0 kJ/mol
Entropy at 298.15 K (vibrations below 60 cm^-1 counted as 60): 651.2 J/(mol K)
Rotational constants (GHz): 0.484, 0.124, 0.122